Isomers, computed (isolated molecules, 298.15 K)

C9H17NO2 (±0.9 kJ/mol):

isomer	enthalpy above the lowest of these (kJ/mol)
CC(C)[C@@H]1COC(=O)[C@H]1N(C)C	0
CC(C)[C@@H]1COC(=O)[C@@H]1N(C)C	6

C8H12O2 (±1.9 kJ/mol):

isomer	enthalpy above the lowest of these (kJ/mol)
C=C(C)/C=C/C(=O)OCC	0
CCOC(=O)/C=C/C1CC1	50
C=CC(=O)OCC1CCC1	61
O/C=C/C=C/C=C/CCO	102
CO/C=C/C=C/C=C/CO	148
COC/C=C/C=C/C=C/O	150

C8H14OS (±0.8 kJ/mol):

isomer	enthalpy above the lowest of these (kJ/mol)
S[C@H]1CC[C@H]([C@@H]2CO2)CC1	0
S[C@H]1CC[C@@H]([C@@H]2CO2)CC1	5

C10H12BNO3 (±1 kJ/mol):

isomer	enthalpy above the lowest of these (kJ/mol)
C=CO[C@@H](/C=C/c1ccncc1)B(O)O	0
C=CO[C@@H](/C=C\c1ccncc1)B(O)O	8

C8H12O2 (±0.8 kJ/mol):

isomer	enthalpy above the lowest of these (kJ/mol)
C=C[C@@H](C)O/C=C\[C@@H]1CO1	0
C=C[C@@H](C)O/C=C\[C@H]1CO1	0
C=C[C@@H](C)O/C=C/[C@H]1CO1	3
C=C[C@@H](C)O/C=C/[C@@H]1CO1	3

C9H12O2S2 (±1 kJ/mol):

isomer	enthalpy above the lowest of these (kJ/mol)
CS(=O)(=O)[C@@H]1CC[C@H]1c1cccs1	0
CS(=O)(=O)[C@@H]1CC[C@@H]1c1cccs1	7

C14H22N2O5S2 (±1.4 kJ/mol):

isomer	enthalpy above the lowest of these (kJ/mol)
COC(=O)[C@@H]1[C@@H](N)OC[C@]2(NC(C)=O)[C@@H](C(C)=O)CS[C@]12SC	0
COC(=O)[C@@H]1[C@@H](N)OC[C@@]2(NC(C)=O)[C@H](C(C)=O)CS[C@]12SC	7
COC(=O)[C@@H]1[C@@H](N)OC[C@]2(NC(C)=O)[C@@H](C(C)=O)CS[C@@]12SC	10
COC(=O)[C@@H]1[C@@H](N)OC[C@]2(NC(C)=O)[C@H](C(C)=O)CS[C@@]12SC	23

C10H15N5O (±1.1 kJ/mol):

isomer	enthalpy above the lowest of these (kJ/mol)
CN(c1nnon1)[C@@H]1CC[C@@H]1/N=C/C1CC1	0
CN(c1nnon1)[C@@H]1CC[C@H]1/N=C/C1CC1	3
CN(c1nnon1)[C@@H]1CC[C@H]1/N=C\C1CC1	7
CN(c1nnon1)[C@@H]1CC[C@@H]1/N=C\C1CC1	8